# Bond lengths and angles (computed, gas phase, atoms numbered as in the SMILES, hydrogens last)

## C#CCCCO[N+](=O)[O-]

bond   length (Å)
C1#C2  1.205
C2-C3  1.462
C3-C4  1.531
C4-C5  1.511
C5-O6  1.443
O6-N7  1.399
N7=O8  1.206
N7-O9  1.198

angle     value (degrees)
C1-C2-C3  178.0
C2-C3-C4  112.1
C3-C4-C5  113.1
C4-C5-O6  105.3
C5-O6-N7  113.3
O6-N7-O8  117.5
O6-N7-O9  112.9
O8-N7-O9  129.6

## C[C@@H](CO)O[N+](=O)[O-]

bond   length (Å)
C1-C2  1.511
C2-C3  1.515
C3-O4  1.409
C2-O5  1.453
O5-N6  1.403
N6=O7  1.198
N6-O8  1.205

angle     value (degrees)
C1-C2-C3  112.7
C1-C2-O5  110.8
C3-C2-O5  102.8
C2-C3-O4  112.5
C2-O5-N6  114.9
O5-N6-O7  112.6
O5-N6-O8  117.9
O7-N6-O8  129.5

## C[C@@H](F)O[N+](=O)[O-]

bond   length (Å)
C1-C2  1.501
C2-F3  1.369
C2-O4  1.409
O4-N5  1.433
N5=O6  1.193
N5-O7  1.200

angle     value (degrees)
C1-C2-F3  110.1
C1-C2-O4  106.4
F3-C2-O4  108.4
C2-O4-N5  113.7
O4-N5-O6  111.8
O4-N5-O7  117.6
O6-N5-O7  130.6

## C[C@@H](O[N+](=O)[O-])OC(F)(F)F

bond    length (Å)
C1-C2   1.505
C2-O3   1.408
O3-N4   1.436
N4=O5   1.199
N4-O6   1.192
C2-O7   1.430
O7-C8   1.345
C8-F9   1.340
C8-F10  1.331
C8-F11  1.317

angle       value (degrees)
C1-C2-O3    105.6
C1-C2-O7    110.9
O3-C2-O7    106.2
C2-O3-N4    114.1
O3-N4-O5    117.3
O3-N4-O6    111.8
O5-N4-O6    130.9
C2-O7-C8    116.4
O7-C8-F9    112.1
O7-C8-F10   113.0
O7-C8-F11   108.0
F9-C8-F10   106.5
F9-C8-F11   108.5
F10-C8-F11  108.7